Distorted molecules: calculated positions (nm) and forces (kJ/mol/nm, ±9); atoms in the order of the SMILES, hydrogens last

**COC(=S)Cc1ccc(OC)cc1**

Energy above the relaxed shape: 277.7 kJ/mol

atom  x (nm)   y (nm)   z (nm)   Fx (kJ/mol/nm)  Fy (kJ/mol/nm)  Fz (kJ/mol/nm)
C1    0.1138   -0.1764  0.3601   1               42              -13
O2    0.0507   -0.2040  0.2348   1               5               -12
C3    0.1276   -0.2099  0.1265   -23             -6              17
S4    0.2898   -0.1932  0.1244   8               3               -12
C5    0.0422   -0.2287  0.0038   -132            -82             97
C6    -0.0123  -0.0953  -0.0417  247             -1374           603
C7    0.0640   -0.0118  -0.1223  1178            -6255           2596
C8    -0.0017  0.0944   -0.1435  8595            8300            -8570
C9    -0.1090  0.1553   -0.1206  -6996           952             3030
O10   -0.1650  0.2747   -0.1538  629             -175            -223
C11   -0.0886  0.3600   -0.2368  169             119             -131
C12   -0.1865  0.0724   -0.0393  -1317           190             571
C13   -0.1381  -0.0512  -0.0004  -98             -157            118
H14   0.0336   -0.1762  0.4330   -9              -4              6
H15   0.1874   -0.2531  0.3827   16              -26             6
H16   0.1634   -0.0796  0.3561   -4              -14             1
H17   -0.0400  -0.2959  0.0286   30              -29             11
H18   0.1032   -0.2737  -0.0740  5               13              -11
H19   0.1624   -0.0439  -0.1540  -119            481             -183
H20   0.0787   0.1751   -0.2254  -2047           -1893           1998
H21   -0.1487  0.4493   -0.2513  -32             -28             27
H22   0.0059   0.3872   -0.1894  -36             -6              -54
H23   -0.0686  0.3135   -0.3335  20              39              38
H24   -0.2840  0.1071   -0.0082  -117            -119            117
H25   -0.1988  -0.1147  0.0629   33              25              -25

**N#CC[C@](O)(C#N)C(=O)O**

Energy above the relaxed shape: 50.0 kJ/mol

atom  x (nm)   y (nm)   z (nm)   Fx (kJ/mol/nm)  Fy (kJ/mol/nm)  Fz (kJ/mol/nm)
N1    -0.2182  0.1465   -0.1470  -32             27              -8
C2    -0.1388  0.0632   -0.1374  27              -40             2
C3    -0.0389  -0.0419  -0.1194  247             348             -155
C4    0.0618   -0.0028  -0.0098  442             1242            530
O5    0.1369   0.1138   -0.0440  -207            -6825           -6892
C6    0.1488   -0.1197  0.0167   139             228             -124
N7    0.2154   -0.2122  0.0361   -54             25              -2
C8    -0.0099  0.0340   0.1209   -84             -31             157
O9    0.0123   0.1370   0.1780   -118            -125            76
O10   -0.0960  -0.0597  0.1595   -63             -31             44
H11   0.0168   -0.0558  -0.2119  -31             -9              -16
H12   -0.0885  -0.1352  -0.0937  51              -4              66
H13   0.1363   0.1707   0.0193   -328            5203            6341
H14   -0.1375  -0.0301  0.2416   10              -8              -22

**COc1ccc(C(=O)CC(F)(F)F)cc1**

Energy above the relaxed shape: 44.9 kJ/mol

atom  x (nm)   y (nm)   z (nm)   Fx (kJ/mol/nm)  Fy (kJ/mol/nm)  Fz (kJ/mol/nm)
C1    -0.0622  0.0479   0.4145   -23             9               3
O2    -0.1128  0.1284   0.3096   -29             49              16
C3    -0.0862  0.0893   0.1830   359             -567            182
C4    -0.1369  0.1720   0.0821   -155            273             -554
C5    -0.1148  0.1407   -0.0501  745             -1207           960
C6    -0.0380  0.0195   -0.0775  -3153           5167            -6132
C7    -0.0220  -0.0019  -0.2296  311             -471            860
O8    -0.0645  0.0727   -0.3155  39              -108            711
C9    0.0517   -0.1283  -0.2730  -10             -24             -164
C10   0.2007   -0.1083  -0.2850  -12             -5              -10
F11   0.2315   -0.0112  -0.3708  -4              -4              6
F12   0.2571   -0.0770  -0.1675  4               3               6
F13   0.2597   -0.2205  -0.3281  5               2               -5
C14   0.0078   -0.0554  0.0157   1946            -3147           3371
C15   -0.0135  -0.0247  0.1499   -204            292             752
H16   0.0467   0.0430   0.4112   0               0               -7
H17   -0.1035  -0.0530  0.4099   6               5               -7
H18   -0.0937  0.0958   0.5066   7               -5              -18
H19   -0.1928  0.2599   0.1106   -12             14              37
H20   -0.1528  0.2038   -0.1290  132             -210            -104
H21   0.0150   -0.1546  -0.3719  22              -30             -19
H22   0.0350   -0.2118  -0.2053  3               20              2
H23   0.0658   -0.1434  -0.0077  35              -73             82
H24   0.0268   -0.0896  0.2259   -10             18              27

**CC(C)C/C=C\c1ccc([N+](=O)[O-])cc1**

Energy above the relaxed shape: 58.3 kJ/mol

atom  x (nm)   y (nm)   z (nm)   Fx (kJ/mol/nm)  Fy (kJ/mol/nm)  Fz (kJ/mol/nm)
C1    -0.0833  0.1809   -0.3340  -2470           -1654           -1546
C2    -0.1453  0.0594   -0.2582  1352            1611            999
C3    -0.2516  0.1071   -0.1603  1480            1638            756
C4    -0.0317  -0.0114  -0.1837  671             -793            -235
C5    -0.0804  -0.1392  -0.1193  -295            -315            -155
C6    -0.0556  -0.1894  0.0025   1917            3250            -196
C7    0.0331   -0.1238  0.1069   -1158           -1322           -2315
C8    -0.0064  -0.1282  0.2370   -1164           -677            1412
C9    0.0742   -0.0738  0.3357   -1093           -278            1791
C10   0.1918   -0.0138  0.3015   423             -2              -851
N11   0.2743   0.0421   0.4071   1596            775             -862
O12   0.3823   0.0963   0.3717   -1503           -724            684
O13   0.2343   0.0328   0.5213   165             130             277
C14   0.2342   -0.0115  0.1680   999             532             633
C15   0.1552   -0.0700  0.0719   763             774             -675
H16   -0.0102  0.1462   -0.4053  223             -147            -331
H17   -0.1666  0.2307   -0.3915  966             -164            591
H18   -0.0353  0.2467   -0.2699  624             1315            1311
H19   -0.1899  -0.0079  -0.3263  -404            -741            -925
H20   -0.2046  0.1771   -0.0813  -645            -893            -1200
H21   -0.2973  0.0291   -0.1058  -477            -1000           498
H22   -0.3275  0.1618   -0.2129  -426            343             -165
H23   0.0503   -0.0408  -0.2570  -824            481             719
H24   0.0127   0.0573   -0.1087  -219            -347            -405
H25   -0.1497  -0.1993  -0.1805  346             363             151
H26   -0.1033  -0.2737  0.0323   -1291           -2359           791
H27   -0.1018  -0.1802  0.2636   943             632             -190
H28   0.0452   -0.0777  0.4432   234             35              -1055
H29   0.3307   0.0352   0.1453   -501            -266            27
H30   0.1892   -0.0670  -0.0322  -228            -200            467